Ladder of single atoms of Br and K, K8Br8, computed:

Start (Å):
K (0.07, 3.19, 0.02); Br (-0.09, 6.39, -0.04); K (0.00, 9.51, -0.00); Br (0.02, 12.79, -0.06); K (-0.05, 15.82, 0.01); Br (0.09, 19.04, 0.05); K (6.63, -0.09, -0.03); Br (6.65, 3.13, -0.02); K (6.61, 6.27, -0.03); Br (6.69, 9.58, 0.07); K (6.63, 12.79, -0.03); Br (6.65, 15.87, 0.06); K (6.63, 18.93, -0.05); Br (3.34, 3.49, -0.04); K (3.34, 9.95, 0.08); Br (3.41, 16.15, -0.08)

Relaxed: K8Br8
Energy released: 184 kcal/mol, ±2%

Relaxed positions (Å):
K 2.45 6.40 0.04
Br -0.19 7.99 -0.06
K -2.61 9.81 0.00
Br -1.11 12.40 0.02
K 0.62 15.07 -0.07
Br 2.27 17.58 0.20
K 7.25 2.62 0.03
Br 9.13 4.92 0.04
K 6.71 6.75 0.07
Br 4.39 8.92 0.02
K 5.89 11.80 -0.11
Br 7.48 14.32 0.16
K 4.91 16.02 0.01
Br 4.69 4.29 0.05
K 1.58 10.66 -0.10
Br 3.19 13.29 -0.39

Heated to 2200 K, 1.5 ps at each temperature: K7Br7 and KBr

---

Spider of single atoms of C and O, C22O17:

Start (Å):
O (1.49, -0.10, -0.02); C (0.79, 1.09, -0.08); O (-0.31, 1.25, 0.01); C (-1.12, 0.55, 0.03); O (-1.05, -0.55, 0.15); C (-0.30, -1.20, -0.10); C (1.01, -1.02, -0.07); C (2.28, 1.00, 0.47); O (3.37, 1.30, 1.00); O (4.14, 1.80, 0.09); C (5.05, 2.11, -1.03); O (1.02, 2.48, 0.64); C (1.31, 3.44, 1.17); C (1.56, 4.24, -0.03); O (2.09, 4.94, -0.96); O (-0.96, 2.35, 0.52); C (-1.38, 3.42, 1.07); O (-1.69, 4.14, 0.05); O (-2.10, 5.04, -0.95); C (-2.47, 1.03, 0.58); O (-3.35, 1.38, 1.11); C (-4.21, 1.64, 0.07); C (-4.97, 2.12, -0.96); C (-2.44, -1.00, 0.55); O (-3.36, -1.43, 1.03); C (-4.29, -1.81, 0.06); C (-5.06, -2.17, -0.86); C (-1.03, -2.36, 0.54); O (-1.49, -3.47, 0.95); O (-1.83, -4.18, -0.01); O (-2.02, -4.97, -0.85); O (0.89, -2.35, 0.54); C (1.47, -3.43, 1.09); C (1.71, -4.23, 0.12); O (2.18, -5.00, -0.85); C (2.46, -0.96, 0.63); C (3.46, -1.36, 1.00); C (4.19, -1.79, 0.04); C (4.92, -2.06, -0.89)

Relaxed: C16O7, CO2 (carbon dioxide), 5 CO (carbon monoxide), O2 (oxygen) and O
Energy released: 103.3 eV, ±2%

Relaxed positions (Å):
O 2.17 -0.34 -0.36
C 1.61 0.86 0.01
O 0.38 1.29 -0.49
C -0.54 0.34 -0.22
O -0.33 -0.84 -0.89
C 0.27 -1.66 0.04
C 1.59 -1.43 0.29
C 2.21 1.61 0.92
O 2.77 2.32 1.66
O 3.27 3.59 -1.28
C 3.78 4.28 -2.01
O 0.36 4.55 0.82
C 1.16 5.34 0.92
C 1.32 6.80 -2.33
O 1.57 7.72 -2.94
O -2.18 3.08 -0.78
C -2.51 4.11 -0.37
O -2.82 5.16 0.03
O -3.59 7.97 -0.00
C -1.46 0.25 0.74
O -1.67 1.28 1.64
C -2.91 1.58 1.88
C -4.01 2.23 1.79
C -1.91 -1.14 1.05
O -2.79 -1.31 2.15
C -3.31 -1.61 0.92
C -4.11 -1.99 -0.03
C -0.76 -2.19 0.98
O -0.73 -3.16 1.68
O -1.27 -3.92 -1.48
O -1.92 -4.45 -2.35
O 1.38 -5.29 0.33
C 0.55 -6.03 0.57
C 0.37 -7.33 -2.73
O 0.27 -8.36 -3.17
C 2.37 -2.20 1.13
C 3.05 -2.92 1.87
C 3.78 -3.68 2.68
C 4.51 -4.61 3.20

Heated to 2200 K, 1.5 ps at each temperature: C14O5, CO2, 7 CO, O2 (oxygen) and O